**Enthalpies of isomers (calculated, isolated molecules, 298.15 K, machine-learned potential, ±0.018 eV)**

**C16H24N2O4Si**

isomer	enthalpy above the lowest of these (eV)
CC(C)(C)[C@@H](C(=O)[C@H]1O[C@@H]1[Si](C)(C)C)c1ccc([N+](=O)[O-])nc1	0.041
CC(C)(C)[C@@H](C(=O)[C@@H]1O[C@@H]1[Si](C)(C)C)c1ccc([N+](=O)[O-])nc1	0.169
CC(C)(C)[C@@H](C(=O)[C@@H]1O[C@H]1[Si](C)(C)C)c1ccc([N+](=O)[O-])nc1	0.000
CC(C)(C)[C@@H](C(=O)[C@H]1O[C@H]1[Si](C)(C)C)c1ccc([N+](=O)[O-])nc1	0.168

**C7H13NO2S**

isomer	enthalpy above the lowest of these (eV)
CSCOC(=O)NCC1CC1	0.756
CSCC(=O)N(C)C[C@@H]1CO1	1.462
COC(=O)[C@H]1C[C@@H](N)[C@@H](S)C1	0.000
C=CN1CC[C@@H](S(C)(=O)=O)C1	1.314
CS[C@@H]1C[C@@H](N(C)C)C(=O)O1	0.599